Calculated vibrations of CS(=O)(=O)/C(O)=C/C(=O)CCO, C6H10O5S (gas phase, harmonic)

Vibrational wavenumbers, cm⁻¹: 5, 34, 77, 108, 125, 140, 193, 210, 233, 239, 267, 313, 335, 353, 410, 454, 487, 534, 585, 646, 684, 763, 820, 827, 903, 904, 931, 977, 982, 994, 1069, 1103, 1126, 1162, 1194, 1198, 1274, 1304, 1351, 1380, 1390, 1410, 1440, 1456, 1457, 1461, 1465, 1524, 1635, 1697, 3030, 3051, 3064, 3082, 3114, 3170, 3178, 3186, 3240, 3865
Zero-point energy: 105.2 kcal/mol
Entropy at 298.15 K (vibrations below 60 cm^-1 counted as 60): 479.2 J/(mol K)
Rotational constants (GHz): 1.917, 0.370, 0.355